Tautomers (calculated, gas phase, 298.15 K, ±2 kJ/mol):

tautomer A	tautomer B	ΔH (A to B) (kJ/mol)	ΔG (A to B) (kJ/mol)
NC(=O)CCC(CO)C(N)=O	N=C(O)CCC(CO)C(=N)O	125	126
NC(=O)CCC(CO)C(N)=O	NC(O)=CCC(CO)=C(N)O	207	204
NC(=O)CCC(CO)C(N)=O	N=C(O)CCC(CO)C(N)=O	64	64
NC(=O)CCC(CO)C(N)=O	NC(=O)CCC(CO)=C(N)O	98	95
CC(CCc1cnnc(Br)n1)c1ccccc1Cc1conn1	CC(CC=C1C=NN=C(Br)N1)c1ccccc1Cc1conn1	56	55
CC(CCc1cnnc(Br)n1)c1ccccc1Cc1conn1	CC(CC=C1C=NNC(Br)=N1)c1ccccc1Cc1conn1	19	17
C=C(C)CC(=N)c1ccc([N+](=O)[O-])cc1	C=C(C)C=C(N)c1ccc([N+](=O)[O-])cc1	-3	-3